Computed enthalpies of homolysis (isolated molecules, 298.15 K, some bonds left out, ±2 kJ/mol):

Cc1cc(CN)on1

bond: radicals formed | enthalpy of homolysis (kJ/mol)
C-H: Cc1[c]c(CN)on1 + hydrogen atom ([H]) | 506
C-C: methyl radical ([CH3]) + NCc1c[c]no1 | 459
C-C: Cc1c[c]on1 + [CH2]N | 432
N-H: Cc1cc(C[NH])on1 + hydrogen atom ([H]) | 425
C-H: [CH2]c1cc(CN)on1 + hydrogen atom ([H]) | 390
C-H: Cc1cc([CH]N)on1 + hydrogen atom ([H]) | 340
C-N: [CH2]c1cc(C)no1 + amino radical ([NH2]) | 305

OCOc1cccc(Cc2ccccc2)c1

C-H: OCOc1[c]ccc(Cc2ccccc2)c1 + hydrogen atom ([H]) | 476
C-H: OCOc1cc[c]c(Cc2ccccc2)c1 + hydrogen atom ([H]) | 475
C-H: OCOc1[c]c(Cc2ccccc2)ccc1 + hydrogen atom ([H]) | 474
C-H: OCOc1cccc(Cc2cc[c]cc2)c1 + hydrogen atom ([H]) | 472
C-H: OCOc1cccc(Cc2[c]cccc2)c1 + hydrogen atom ([H]) | 471
C-H: OCOc1c[c]cc(Cc2ccccc2)c1 + hydrogen atom ([H]) | 471
C-H: OCOc1cccc(Cc2c[c]ccc2)c1 + hydrogen atom ([H]) | 470
O-H: [O]COc1cccc(Cc2ccccc2)c1 + hydrogen atom ([H]) | 441
C-O: [O]CO + [c]1cccc(Cc2ccccc2)c1 | 419
C-O: hydroxyl radical ([OH]) + [CH2]Oc1cccc(Cc2ccccc2)c1 | 410
C-H: O[CH]Oc1cccc(Cc2ccccc2)c1 + hydrogen atom ([H]) | 404
C-C: [CH2]c1cccc(OCO)c1 + phenyl radical ([c]1ccccc1) | 379
C-C: OCOc1c[c]ccc1 + benzyl radical ([CH2]c1ccccc1) | 379
C-H: OCOc1cccc([CH]c2ccccc2)c1 + hydrogen atom ([H]) | 348
C-O: [CH2]O + [O]c1cccc(Cc2ccccc2)c1 | 290

O=[N+]([O-])C1CSC1F

C-F: O=[N+]([O-])C1[CH]SC1 + fluorine atom ([F]) | 445
C-H: O=[N+]([O-])[C]1CSC1F + hydrogen atom ([H]) | 411
C-H: O=[N+]([O-])C1CS[C]1F + hydrogen atom ([H]) | 404
C-H: O=[N+]([O-])C1[CH]SC1F + hydrogen atom ([H]) | 397

CC(C)n1ccnc1Cl

C-H: CC(C)n1[c]cnc1Cl + hydrogen atom ([H]) | 500
C-H: CC(C)n1c[c]nc1Cl + hydrogen atom ([H]) | 492
C-H: [CH2]C(C)n1ccnc1Cl + hydrogen atom ([H]) | 428
C-Cl: CC(C)n1[c]ncc1 + chlorine atom ([Cl]) | 415
C-H: C[C](C)n1ccnc1Cl + hydrogen atom ([H]) | 409
C-C: methyl radical ([CH3]) + C[CH]n1ccnc1Cl | 351
C-N: isopropyl radical (C[CH]C) + ClC1=NC=C[N]1 | 327